# Bond strengths (computed, isolated molecules, 298.15 K, ±0.02 eV)

## CSc1ccc(S)c(C(F)(F)F)c1

{"bond": "C-S", "radicals_formed": "[CH3] + FC(F)(F)c1cc([S])ccc1S", "bond_dissociation_enthalpy_ev": 2.897}
{"bond": "S-H", "radicals_formed": "CSc1ccc([S])c(C(F)(F)F)c1 + [H]", "bond_dissociation_enthalpy_ev": 3.473}
{"bond": "C-S", "radicals_formed": "CSc1cc[c]c(C(F)(F)F)c1 + [SH]", "bond_dissociation_enthalpy_ev": 3.785}
{"bond": "C-S", "radicals_formed": "C[S] + FC(F)(F)c1c[c]ccc1S", "bond_dissociation_enthalpy_ev": 3.787}
{"bond": "C-H", "radicals_formed": "[CH2]Sc1ccc(S)c(C(F)(F)F)c1 + [H]", "bond_dissociation_enthalpy_ev": 4.090}
{"bond": "C-C", "radicals_formed": "CSc1c[c]c(S)cc1 + F[C](F)F", "bond_dissociation_enthalpy_ev": 4.698}
{"bond": "C-H", "radicals_formed": "CSc1[c]cc(S)c(C(F)(F)F)c1 + [H]", "bond_dissociation_enthalpy_ev": 4.890}
{"bond": "C-H", "radicals_formed": "CSc1[c]c(C(F)(F)F)c(S)cc1 + [H]", "bond_dissociation_enthalpy_ev": 4.897}
{"bond": "C-H", "radicals_formed": "CSc1c[c]c(S)c(C(F)(F)F)c1 + [H]", "bond_dissociation_enthalpy_ev": 4.926}
{"bond": "C-F", "radicals_formed": "CSc1ccc(S)c([C](F)F)c1 + [F]", "bond_dissociation_enthalpy_ev": 5.192}

## COC(=O)c1cccc(NCC(N)=O)c1

{"bond": "C-N", "radicals_formed": "COC(=O)c1cccc([NH])c1 + [CH2]C(N)=O", "bond_dissociation_enthalpy_ev": 3.139}
{"bond": "C-C", "radicals_formed": "[CH2]Nc1cccc(C(=O)OC)c1 + N[C]=O", "bond_dissociation_enthalpy_ev": 3.468}
{"bond": "C-H", "radicals_formed": "COC(=O)c1cccc(N[CH]C(N)=O)c1 + [H]", "bond_dissociation_enthalpy_ev": 3.756}
{"bond": "C-O", "radicals_formed": "[CH3] + NC(=O)CNc1cccc(C([O])=O)c1", "bond_dissociation_enthalpy_ev": 3.803}
{"bond": "N-H", "radicals_formed": "COC(=O)c1cccc([N]CC(N)=O)c1 + [H]", "bond_dissociation_enthalpy_ev": 3.827}
{"bond": "C-H", "radicals_formed": "[CH2]OC(=O)c1cccc(NCC(N)=O)c1 + [H]", "bond_dissociation_enthalpy_ev": 4.300}
{"bond": "C-N", "radicals_formed": "COC(=O)c1c[c]ccc1 + [NH]CC(N)=O", "bond_dissociation_enthalpy_ev": 4.362}
{"bond": "C-O", "radicals_formed": "C[O] + NC(=O)CNc1cccc([C]=O)c1", "bond_dissociation_enthalpy_ev": 4.369}
{"bond": "C-N", "radicals_formed": "COC(=O)c1cccc(NC[C]=O)c1 + [NH2]", "bond_dissociation_enthalpy_ev": 4.407}
{"bond": "C-C", "radicals_formed": "CO[C]=O + NC(=O)CNc1c[c]ccc1", "bond_dissociation_enthalpy_ev": 4.680}
{"bond": "C-H", "radicals_formed": "COC(=O)c1c[c]cc(NCC(N)=O)c1 + [H]", "bond_dissociation_enthalpy_ev": 4.897}
{"bond": "C-H", "radicals_formed": "COC(=O)c1cc[c]c(NCC(N)=O)c1 + [H]", "bond_dissociation_enthalpy_ev": 4.922}
{"bond": "N-H", "radicals_formed": "COC(=O)c1cccc(NCC([NH])=O)c1 + [H]", "bond_dissociation_enthalpy_ev": 4.964}
{"bond": "C-H", "radicals_formed": "COC(=O)c1[c]c(NCC(N)=O)ccc1 + [H]", "bond_dissociation_enthalpy_ev": 4.965}
{"bond": "C-H", "radicals_formed": "COC(=O)c1[c]ccc(NCC(N)=O)c1 + [H]", "bond_dissociation_enthalpy_ev": 4.976}

## C1CCC2COCCNC2SC1

{"bond": "C-H", "radicals_formed": "C1CCC2COCCN[C]2SC1 + [H]", "bond_dissociation_enthalpy_ev": 3.644}
{"bond": "C-H", "radicals_formed": "C1CC[C]2COCCNC2SC1 + [H]", "bond_dissociation_enthalpy_ev": 4.016}
{"bond": "C-H", "radicals_formed": "[CH]1COCC2CCCCSC2N1 + [H]", "bond_dissociation_enthalpy_ev": 4.040}
{"bond": "C-H", "radicals_formed": "[CH]1CCCC2COCCNC2S1 + [H]", "bond_dissociation_enthalpy_ev": 4.077}
{"bond": "N-H", "radicals_formed": "C1CCC2COCC[N]C2SC1 + [H]", "bond_dissociation_enthalpy_ev": 4.106}
{"bond": "C-H", "radicals_formed": "[CH]1CNC2SCCCCC2CO1 + [H]", "bond_dissociation_enthalpy_ev": 4.106}
{"bond": "C-H", "radicals_formed": "[CH]1CCSC2NCCOCC2C1 + [H]", "bond_dissociation_enthalpy_ev": 4.190}
{"bond": "C-H", "radicals_formed": "[CH]1CCCSC2NCCOCC12 + [H]", "bond_dissociation_enthalpy_ev": 4.214}
{"bond": "C-H", "radicals_formed": "[CH]1CCC2COCCNC2SC1 + [H]", "bond_dissociation_enthalpy_ev": 4.240}
{"bond": "C-H", "radicals_formed": "[CH]1OCCNC2SCCCCC12 + [H]", "bond_dissociation_enthalpy_ev": 4.241}

## COCC=CC1CC1C(F)F

{"bond": "C-O", "radicals_formed": "C[O] + [CH2]C=CC1CC1C(F)F", "bond_dissociation_enthalpy_ev": 3.012}
{"bond": "C-H", "radicals_formed": "CO[CH]C=CC1CC1C(F)F + [H]", "bond_dissociation_enthalpy_ev": 3.495}
{"bond": "C-O", "radicals_formed": "[CH3] + [O]CC=CC1CC1C(F)F", "bond_dissociation_enthalpy_ev": 3.639}
{"bond": "C-H", "radicals_formed": "COCC=C[C]1CC1C(F)F + [H]", "bond_dissociation_enthalpy_ev": 4.100}
{"bond": "C-H", "radicals_formed": "[CH2]OCC=CC1CC1C(F)F + [H]", "bond_dissociation_enthalpy_ev": 4.160}
{"bond": "C-C", "radicals_formed": "[CH2]OC + [CH]=CC1CC1C(F)F", "bond_dissociation_enthalpy_ev": 4.219}
{"bond": "C-H", "radicals_formed": "COCC=CC1CC1[C](F)F + [H]", "bond_dissociation_enthalpy_ev": 4.329}
{"bond": "C-C", "radicals_formed": "COCC=CC1[CH]C1 + F[CH]F", "bond_dissociation_enthalpy_ev": 4.533}
{"bond": "C-H", "radicals_formed": "COCC=[C]C1CC1C(F)F + [H]", "bond_dissociation_enthalpy_ev": 4.667}
{"bond": "C-H", "radicals_formed": "COCC=CC1[CH]C1C(F)F + [H]", "bond_dissociation_enthalpy_ev": 4.746}
{"bond": "C-H", "radicals_formed": "COC[C]=CC1CC1C(F)F + [H]", "bond_dissociation_enthalpy_ev": 4.748}
{"bond": "C-H", "radicals_formed": "COCC=CC1C[C]1C(F)F + [H]", "bond_dissociation_enthalpy_ev": 4.748}
{"bond": "C-C", "radicals_formed": "[CH]=CCOC + FC(F)C1[CH]C1", "bond_dissociation_enthalpy_ev": 4.801}
{"bond": "C-F", "radicals_formed": "COCC=CC1CC1[CH]F + [F]", "bond_dissociation_enthalpy_ev": 5.202}

## ON=CF

{"bond": "N-O", "radicals_formed": "[OH] + [N]=CF", "bond_dissociation_enthalpy_ev": 2.818}
{"bond": "O-H", "radicals_formed": "[O]N=CF + [H]", "bond_dissociation_enthalpy_ev": 3.836}
{"bond": "C-H", "radicals_formed": "ON=[C]F + [H]", "bond_dissociation_enthalpy_ev": 4.824}
{"bond": "C-F", "radicals_formed": "[CH]=NO + [F]", "bond_dissociation_enthalpy_ev": 5.180}

## CC(=O)Nc1cscc1N(C)C

{"bond": "C-N", "radicals_formed": "C[N]c1cscc1NC(C)=O + [CH3]", "bond_dissociation_enthalpy_ev": 2.773}
{"bond": "C-N", "radicals_formed": "C[C]=O + CN(C)c1cscc1[NH]", "bond_dissociation_enthalpy_ev": 3.570}
{"bond": "C-C", "radicals_formed": "[CH3] + CN(C)c1cscc1N[C]=O", "bond_dissociation_enthalpy_ev": 3.851}
{"bond": "C-H", "radicals_formed": "[CH2]N(C)c1cscc1NC(C)=O + [H]", "bond_dissociation_enthalpy_ev": 4.053}
{"bond": "N-H", "radicals_formed": "CC(=O)[N]c1cscc1N(C)C + [H]", "bond_dissociation_enthalpy_ev": 4.087}
{"bond": "C-H", "radicals_formed": "[CH2]C(=O)Nc1cscc1N(C)C + [H]", "bond_dissociation_enthalpy_ev": 4.235}
{"bond": "C-N", "radicals_formed": "CC(=O)Nc1[c]csc1 + C[N]C", "bond_dissociation_enthalpy_ev": 4.258}
{"bond": "C-N", "radicals_formed": "CC([NH])=O + CN(C)c1[c]csc1", "bond_dissociation_enthalpy_ev": 4.874}
{"bond": "C-H", "radicals_formed": "CC(=O)Nc1cs[c]c1N(C)C + [H]", "bond_dissociation_enthalpy_ev": 5.113}
{"bond": "C-H", "radicals_formed": "CC(=O)Nc1[c]scc1N(C)C + [H]", "bond_dissociation_enthalpy_ev": 5.145}

## CC1CC1C1CO1

{"bond": "C-H", "radicals_formed": "[CH2]C1CC1C1CO1 + [H]", "bond_dissociation_enthalpy_ev": 4.276}
{"bond": "C-C", "radicals_formed": "[CH3] + [CH]1CC1C1CO1", "bond_dissociation_enthalpy_ev": 4.301}
{"bond": "C-H", "radicals_formed": "CC1CC1[C]1CO1 + [H]", "bond_dissociation_enthalpy_ev": 4.396}
{"bond": "C-H", "radicals_formed": "CC1CC1C1[CH]O1 + [H]", "bond_dissociation_enthalpy_ev": 4.509}
{"bond": "C-C", "radicals_formed": "CC1[CH]C1 + [CH]1CO1", "bond_dissociation_enthalpy_ev": 4.586}
{"bond": "C-H", "radicals_formed": "CC1C[C]1C1CO1 + [H]", "bond_dissociation_enthalpy_ev": 4.588}
{"bond": "C-H", "radicals_formed": "C[C]1CC1C1CO1 + [H]", "bond_dissociation_enthalpy_ev": 4.604}
{"bond": "C-H", "radicals_formed": "CC1[CH]C1C1CO1 + [H]", "bond_dissociation_enthalpy_ev": 4.749}

## C#CC1C=CC=CC=C1

{"bond": "C-H", "radicals_formed": "C#C[C]1C=CC=CC=C1 + [H]", "bond_dissociation_enthalpy_ev": 3.001}
{"bond": "C-C", "radicals_formed": "[C]#C + [CH]1C=CC=CC=C1", "bond_dissociation_enthalpy_ev": 4.252}
{"bond": "C-H", "radicals_formed": "C#CC1C=[C]C=CC=C1 + [H]", "bond_dissociation_enthalpy_ev": 4.665}
{"bond": "C-H", "radicals_formed": "C#CC1C=C[C]=CC=C1 + [H]", "bond_dissociation_enthalpy_ev": 4.694}
{"bond": "C-H", "radicals_formed": "C#CC1[C]=CC=CC=C1 + [H]", "bond_dissociation_enthalpy_ev": 4.827}
{"bond": "C-H", "radicals_formed": "[C]#CC1C=CC=CC=C1 + [H]", "bond_dissociation_enthalpy_ev": 5.788}